# Geometry (computed, isolated molecules, Å, at the energy minimum)

## C[C@@H]1CC[C@H]2CC[C@@H](C(=O)N[C@@H]3CC[C@@H]4CC[C@@H]4NC3)CCC[C@H]21, C21H36N2O

60
C[C@@H]1CC[C@H]2CC[C@@H](C(=O)N[C@@H]3CC[C@@H]4CC[C@@H]4NC3)CCC[C@H]21
H -2.842 -2.967 3.325
H 2.713 2.584 -2.705
C 0.076 -2.204 -0.254
C 0.900 2.491 -1.553
H 0.690 3.832 -3.207
H -2.944 2.536 -3.164
C 2.285 -1.114 -1.042
H 1.420 1.464 -4.684
C 1.881 -0.702 1.974
C -2.056 0.107 2.125
H -1.351 3.911 -1.081
H -2.069 1.671 -1.881
C -0.698 -0.962 0.231
C -1.450 -1.430 3.967
C 0.066 3.133 -2.648
C -0.747 2.151 -3.532
H -1.620 -3.535 4.465
C 0.778 -0.746 3.039
H -2.117 -1.922 1.472
H 1.667 0.066 1.230
C -2.354 -0.223 3.598
C -2.266 -2.694 4.211
H 1.200 -0.287 -4.601
H -0.187 -2.627 2.664
C -1.986 2.426 -2.661
C 1.104 0.639 -4.034
H -0.871 2.593 -4.529
H 3.024 0.242 -3.164
C 2.198 1.867 -2.059
C 2.178 -2.033 1.266
H -1.488 -0.727 -0.488
H -0.185 -2.420 -1.292
N -0.289 0.775 -3.604
C 2.035 0.553 -2.826
H -0.050 -0.086 0.250
C -1.285 3.704 -2.148
H -0.268 -3.074 0.312
H 0.306 1.744 -1.018
H 0.517 -0.584 -1.961
O 3.484 -0.885 -0.938
H 3.255 -2.150 1.170
H -0.880 -1.214 4.873
H -1.589 4.591 -2.701
H -0.892 0.261 -4.231
H 1.146 3.267 -0.824
C 1.604 -2.157 -0.151
H 2.864 1.661 -1.220
H -1.380 0.962 2.047
H -2.971 -2.549 5.029
H -2.166 0.633 4.245
C -0.480 -1.580 2.774
H 1.969 -3.110 -0.549
H 1.819 -2.872 1.866
H -2.952 0.356 1.556
H -3.402 -0.493 3.730
H 2.790 -0.361 2.470
H 0.487 0.279 3.288
C -1.356 -1.141 1.590
H 1.215 -1.155 3.955
N 1.519 -0.498 -1.971

Rotational constants (GHz): 0.354, 0.158, 0.127

## C[C@@H]1CC[C@@H]2CC[C@H](CCc3ccnnc3)C[C@H]2C1, C17H26N2

45
C[C@@H]1CC[C@@H]2CC[C@H](CCc3ccnnc3)C[C@H]2C1
C 1.033 4.203 0.568
C 1.990 1.837 -1.290
C -3.043 -2.246 -1.725
H -2.880 -2.139 1.671
C -2.890 -1.613 0.715
H 1.464 -0.677 1.961
C -1.765 -0.570 0.701
H 2.516 1.514 -2.192
H 1.284 -0.706 -2.121
H -0.471 -2.047 1.542
H 1.369 5.099 0.045
C 2.861 2.808 -0.499
H 3.808 2.313 -0.264
C 0.538 -0.168 1.673
H 3.104 3.683 -1.106
H 0.248 3.746 -0.033
H 0.049 0.148 2.599
C -2.336 -4.745 -1.335
H 1.264 2.337 2.533
C 2.201 3.251 0.810
H -1.980 0.148 1.496
C -0.359 -1.153 0.918
H -3.343 -1.234 -1.969
H -1.808 -0.008 -0.234
H -0.145 0.157 -1.600
H -2.050 -5.785 -1.252
H -0.022 1.569 0.552
H 2.681 1.483 1.940
C 0.344 -1.566 -0.383
C 1.607 0.622 -0.454
H 2.948 3.796 1.394
N -2.931 -3.058 -2.769
C -2.440 -3.933 -0.207
H -3.849 -1.095 0.643
H 0.586 4.512 1.514
C 0.905 1.053 0.835
H -2.233 -4.327 0.778
C -2.798 -2.615 -0.396
H 1.248 -2.121 -0.117
C 0.746 -0.365 -1.234
N -2.565 -4.327 -2.576
C 1.782 2.022 1.622
H 1.077 2.337 -1.627
H 2.532 0.106 -0.159
H -0.278 -2.245 -0.966

Rotational constants (GHz): 0.916, 0.173, 0.164

## C[C@@H]1CC[C@H]2CC[C@H]21, C8H14

22
C[C@@H]1CC[C@H]2CC[C@H]21
H 0.730 1.848 -0.188
H 1.626 -0.350 1.667
C 0.543 0.275 -2.287
H -0.486 0.627 -2.379
C 1.008 0.545 1.600
H -1.987 -0.426 -0.981
H -0.779 1.121 2.784
H 0.693 -0.513 -3.026
C -0.110 -1.383 -0.486
H 1.198 1.109 -2.540
C -0.965 0.581 0.638
C -0.450 0.358 2.081
H 1.872 -0.531 -0.808
H 1.542 1.366 2.075
H -0.238 -2.108 -1.290
H -0.686 -0.620 2.499
H 0.301 -1.917 0.374
H -1.672 1.401 0.530
C 0.825 -0.228 -0.877
H -2.055 -1.313 0.536
C -1.416 -0.686 -0.088
C 0.506 0.843 0.166

Rotational constants (GHz): 3.423, 1.900, 1.584

## C[C@@H]1CC[C@@H]2CC[C@@H]3[C@H](B(O)O)CC[C@H](S[C@@H]4CCCSC4)[C@@]23C1, C19H33BO2S2

57
C[C@@H]1CC[C@@H]2CC[C@@H]3[C@H](B(O)O)CC[C@H](S[C@@H]4CCCSC4)[C@@]23C1
H -3.040 0.554 -1.305
H -5.186 -0.177 -2.586
H 0.448 2.457 1.472
B 0.720 0.056 4.028
H -1.722 2.113 1.172
H 0.467 -1.392 1.391
H -1.230 -0.658 2.330
O 0.267 -1.227 4.175
C -1.906 0.634 -3.125
H 1.361 2.107 -0.845
H 3.893 1.375 0.520
H 3.268 -2.738 1.221
C -1.654 1.026 1.080
C 1.878 1.278 -0.352
H 3.255 0.940 -1.965
H -0.610 1.487 -0.742
H -5.153 -1.705 -3.462
H 2.948 -3.610 -0.279
H 1.706 0.131 -2.165
H 3.119 2.930 0.327
H 2.843 0.971 2.571
C 3.042 -0.904 -0.851
C -0.612 0.680 -0.006
H -1.250 1.445 -2.809
C -2.460 -0.129 -1.930
H -5.025 0.226 -5.025
C -1.304 0.425 2.433
C 2.499 -2.968 0.480
C -3.353 -1.287 -2.369
S -3.212 1.408 -4.107
C 1.953 -1.689 -0.137
C 2.366 1.784 2.027
H 3.849 -0.681 -0.144
H -3.692 -1.828 -1.485
H 1.711 -3.533 0.978
H 0.715 -1.744 4.846
H -1.324 -0.042 -3.755
S -1.109 -0.816 -0.928
C 0.882 1.507 1.807
C 2.478 0.385 -1.433
O 1.726 0.576 4.800
H -2.638 0.681 0.761
C 2.937 1.891 0.601
H -0.229 1.907 3.568
C -4.555 -0.831 -3.192
H 2.043 -0.738 1.751
H 2.104 -0.029 5.439
H 1.202 -1.960 -0.881
H -2.752 -1.988 -2.958
C 0.836 0.588 0.564
H -2.115 0.605 3.140
H 2.526 2.684 2.619
H 3.481 -1.515 -1.642
H -3.552 -0.741 -5.105
C 1.297 -0.835 0.954
C -4.151 -0.095 -4.459
C 0.015 1.010 2.985

Rotational constants (GHz): 0.348, 0.120, 0.112

## C[C@@H]1CC[C@H]2CC[C@@H]3[C@@H](B(O)O)CC[C@@H](S[C@H]4CCCSC4)[C@]23C1, C19H33BO2S2

57
C[C@@H]1CC[C@H]2CC[C@@H]3[C@@H](B(O)O)CC[C@@H](S[C@H]4CCCSC4)[C@]23C1
H -2.712 -1.086 -0.026
C -2.921 -0.468 0.853
C -0.474 0.282 0.880
C -1.461 -1.153 2.843
H -0.530 1.428 3.464
C -0.717 1.997 2.554
H -0.242 -2.219 4.289
H 0.269 -3.652 -4.154
H -1.026 -3.254 3.093
C 0.909 2.218 -0.946
H -2.918 -2.381 1.851
C 0.052 -0.111 -0.523
H -2.599 2.636 1.648
H -2.789 1.319 2.778
S 3.458 -1.734 -4.307
H -3.946 -0.114 0.731
C 0.226 1.544 1.435
C -1.156 -2.365 3.712
H -1.971 -2.560 4.411
C 0.352 2.686 0.408
C 2.062 -1.696 -1.918
H 0.471 0.737 -2.459
C -2.132 1.718 2.005
H 0.144 -1.551 -2.883
O 2.117 3.667 1.966
H -2.141 1.260 -0.097
H 0.622 -0.879 2.358
H -0.940 1.408 -1.680
C 0.082 1.066 -1.496
H 1.221 1.299 1.813
C -2.802 -1.328 2.122
H 3.696 -0.367 -2.400
H -3.613 -1.103 2.817
H 0.910 3.044 -1.662
H -0.281 -1.843 1.225
C -1.964 0.718 0.832
H -1.533 -0.290 3.503
H 2.741 -2.497 -1.610
H 0.309 -2.929 -1.803
H 0.556 5.225 -0.293
C 0.833 -2.335 -2.554
H -0.600 -0.898 -0.907
H 1.832 -4.032 -3.436
O 1.196 5.139 0.413
H -0.570 3.048 2.807
H 1.244 -1.617 -5.213
C 1.186 -3.211 -3.755
S 1.717 -0.858 -0.330
H 2.119 -3.066 -5.705
H -0.657 3.077 0.215
H 2.199 0.013 -3.249
C 2.826 -0.803 -2.889
B 1.235 3.878 0.952
C 1.883 -2.427 -4.855
H 1.945 1.894 -0.830
C -0.335 -0.934 1.834
H 2.619 4.460 2.170

Rotational constants (GHz): 0.268, 0.139, 0.105

## C[C@@H]1CC[C@@H]2CC[C@H]3CC[C@@H](NC(=O)[C@@H]4CCSCN4)[C@@]23C1, C18H30N2OS

52
C[C@@H]1CC[C@@H]2CC[C@H]3CC[C@@H](NC(=O)[C@@H]4CCSCN4)[C@@]23C1
H -0.739 0.942 -1.081
H 1.153 2.460 -1.630
C 3.128 -1.229 -1.387
H 0.587 -3.388 -1.766
H -0.879 -1.275 -2.197
H 1.357 1.167 0.430
H -0.067 3.138 3.760
H 3.256 -0.554 -2.234
C 1.301 -2.840 -1.146
H -0.215 -3.438 1.681
N -0.622 -0.591 1.136
C -1.027 2.722 3.462
H -2.527 0.667 2.915
H 2.476 -3.478 0.569
H 2.327 -0.990 0.589
C 0.763 -1.437 -0.821
H -1.475 2.229 4.324
H 1.196 -4.595 0.153
H 1.081 -2.303 1.988
H -1.734 0.801 -3.344
H -0.902 2.343 -3.124
H -0.000 -0.172 1.810
H 0.695 -0.991 -2.926
H 1.897 1.185 -2.573
H -2.706 2.554 0.533
H -0.429 2.200 1.613
H 2.931 1.279 -0.326
N -0.837 1.736 2.420
C -2.100 1.116 2.011
C -0.760 1.264 -3.189
C -0.092 0.721 -1.935
C 0.509 -2.787 1.194
C -3.119 2.091 1.433
C 1.936 0.842 -0.439
H -0.144 1.059 -4.068
C 2.628 -2.609 -1.874
C -3.494 3.167 2.443
C -1.851 -0.045 1.046
H -3.967 2.720 3.320
H -4.195 3.880 2.013
S -2.063 4.138 2.981
C -0.198 -1.724 0.344
O -2.723 -0.432 0.282
H -4.004 1.530 1.134
H 2.477 -2.600 -2.953
C 2.053 -0.682 -0.425
C 0.089 -0.792 -2.033
C 1.265 1.375 -1.700
H 4.095 -1.290 -0.889
H 3.339 -3.408 -1.662
C 1.442 -3.537 0.224
H -1.112 -2.138 -0.086

Rotational constants (GHz): 0.478, 0.155, 0.146